## Computed conformers of C(=N/CCSc1nn[nH]n1)/[C@@H]1C[C@H]2CCCSC[C@@H]2S1 (gas phase, atoms numbered as in the SMILES, hydrogens last, machine-learned potential, ±0.004 eV)

conformer  shape                                                                                          ΔE (eV)
1          C1-N2-C3-C4 98°; N2-C3-C4-S5 177°; C3-C4-S5-C6 75°; C4-S5-C6-N7 11°; N2-C1-C11-C12 -156°       0.000
2          C1-N2-C3-C4 151°; N2-C3-C4-S5 -65°; C3-C4-S5-C6 -171°; C4-S5-C6-N7 -180°; N2-C1-C11-C12 -173°  0.040
3          C1-N2-C3-C4 -141°; N2-C3-C4-S5 62°; C3-C4-S5-C6 79°; C4-S5-C6-N7 0°; N2-C1-C11-C12 58°         0.042
4          C1-N2-C3-C4 -157°; N2-C3-C4-S5 61°; C3-C4-S5-C6 160°; C4-S5-C6-N7 0°; N2-C1-C11-C12 -158°      0.046
5          C1-N2-C3-C4 104°; N2-C3-C4-S5 -63°; C3-C4-S5-C6 -71°; C4-S5-C6-N7 169°; N2-C1-C11-C12 -131°    0.064